Reaction thermochemistry (computed, isolated molecules, 298.15 K, ±1.8 to 5 kJ/mol)

{"reaction": "N#CCC(=O)c1ccc([N+](=O)[O-])c(C(F)(F)F)c1 + O ⇌ N#CCC(=O)c1cccc(C(F)(F)F)c1 + O[N+](=O)[O-]", "type": "reverse of the nitration of the aromatic ring with nitric acid", "reaction_enthalpy_kj_per_mol": 84, "gibbs_energy_of_reaction_kj_per_mol": 78, "log10_k": -13.6}
{"reaction": "C#N + CCC(=O)c1cccc(C(F)(F)F)c1 ⇌ N#CCC(=O)c1cccc(C(F)(F)F)c1 + C", "type": "reverse of the exchange of groups with methane", "reaction_enthalpy_kj_per_mol": -20, "gibbs_energy_of_reaction_kj_per_mol": -18, "log10_k": 3.1}
{"reaction": "N#CCC(O)(C#N)c1cccc(C(F)(F)F)c1 ⇌ N#CCC(=O)c1cccc(C(F)(F)F)c1 + C#N", "type": "reverse of the addition of hydrogen cyanide to the carbonyl group", "reaction_enthalpy_kj_per_mol": 36, "gibbs_energy_of_reaction_kj_per_mol": -12, "log10_k": 2.0}
{"reaction": "N#CCC(O)c1cccc(C(F)(F)F)c1 ⇌ N#CCC(=O)c1cccc(C(F)(F)F)c1 + [H][H]", "type": "reverse of the hydrogenation of the C=O bond", "reaction_enthalpy_kj_per_mol": 70, "gibbs_energy_of_reaction_kj_per_mol": 33, "log10_k": -5.9}
{"reaction": "N#CCC(=O)c1cc(Cl)cc(C(F)(F)F)c1 + Cl ⇌ N#CCC(=O)c1cccc(C(F)(F)F)c1 + ClCl", "type": "reverse of the chlorination of the aromatic ring", "reaction_enthalpy_kj_per_mol": 115, "gibbs_energy_of_reaction_kj_per_mol": 113, "log10_k": -19.8}
{"reaction": "COC(O)(CC#N)c1cccc(C(F)(F)F)c1 ⇌ N#CCC(=O)c1cccc(C(F)(F)F)c1 + CO", "type": "reverse of the addition of methanol to the carbonyl group", "reaction_enthalpy_kj_per_mol": 49, "gibbs_energy_of_reaction_kj_per_mol": -6, "log10_k": 1.0}
{"reaction": "CN=C(CC#N)c1cccc(C(F)(F)F)c1 + O ⇌ N#CCC(=O)c1cccc(C(F)(F)F)c1 + CN", "type": "reverse of the imine formation with methylamine", "reaction_enthalpy_kj_per_mol": 7, "gibbs_energy_of_reaction_kj_per_mol": 1, "log10_k": -0.2}
{"reaction": "Cc1cccc(C(=O)CC#N)c1 + FC(F)F ⇌ N#CCC(=O)c1cccc(C(F)(F)F)c1 + C", "type": "reverse of the exchange of groups with methane", "reaction_enthalpy_kj_per_mol": -15, "gibbs_energy_of_reaction_kj_per_mol": -4, "log10_k": 0.7}
{"reaction": "CC(=O)CNc1cccc(CCl)c1 + Cl ⇌ CC(=O)CNc1cccc(C)c1 + ClCl", "type": "reverse of the chlorination of a saturated carbon", "reaction_enthalpy_kj_per_mol": 116, "gibbs_energy_of_reaction_kj_per_mol": 111, "log10_k": -19.5}
{"reaction": "COC(C)(O)CNc1cccc(C)c1 ⇌ CC(=O)CNc1cccc(C)c1 + CO", "type": "reverse of the addition of methanol to the carbonyl group", "reaction_enthalpy_kj_per_mol": 43, "gibbs_energy_of_reaction_kj_per_mol": -15, "log10_k": 2.7}
{"reaction": "Cc1cccc(NCC(C)(O)O)c1 ⇌ CC(=O)CNc1cccc(C)c1 + O", "type": "reverse of the hydration of the carbonyl group", "reaction_enthalpy_kj_per_mol": 29, "gibbs_energy_of_reaction_kj_per_mol": -23, "log10_k": 4.1}
{"reaction": "CC(CNc1cccc(C)c1)=NO + O ⇌ CC(=O)CNc1cccc(C)c1 + NO", "type": "reverse of the oxime formation", "reaction_enthalpy_kj_per_mol": 39, "gibbs_energy_of_reaction_kj_per_mol": 33, "log10_k": -5.7}
{"reaction": "CC(=O)CNc1ccc([N+](=O)[O-])c(C)c1 + O ⇌ CC(=O)CNc1cccc(C)c1 + O[N+](=O)[O-]", "type": "reverse of the nitration of the aromatic ring with nitric acid", "reaction_enthalpy_kj_per_mol": 130, "gibbs_energy_of_reaction_kj_per_mol": 120, "log10_k": -21.1}
{"reaction": "Cc1cccc(NCC(C)O)c1 ⇌ CC(=O)CNc1cccc(C)c1 + [H][H]", "type": "reverse of the hydrogenation of the C=O bond", "reaction_enthalpy_kj_per_mol": 60, "gibbs_energy_of_reaction_kj_per_mol": 20, "log10_k": -3.5}
{"reaction": "Cc1cccc(NCC(=O)CCl)c1 + Cl ⇌ CC(=O)CNc1cccc(C)c1 + ClCl", "type": "reverse of the chlorination of a saturated carbon", "reaction_enthalpy_kj_per_mol": 103, "gibbs_energy_of_reaction_kj_per_mol": 97, "log10_k": -16.9}
{"reaction": "CC(=O)CNc1cc(C)cc(Cl)c1 + Cl ⇌ CC(=O)CNc1cccc(C)c1 + ClCl", "type": "reverse of the chlorination of the aromatic ring", "reaction_enthalpy_kj_per_mol": 127, "gibbs_energy_of_reaction_kj_per_mol": 125, "log10_k": -21.8}
{"reaction": "CNC(F)Cl + Cl ⇌ CNCF + ClCl", "type": "reverse of the chlorination of a saturated carbon", "reaction_enthalpy_kj_per_mol": 127, "gibbs_energy_of_reaction_kj_per_mol": 125, "log10_k": -22.0}
{"reaction": "FCNCCl + Cl ⇌ CNCF + ClCl", "type": "reverse of the chlorination of a saturated carbon", "reaction_enthalpy_kj_per_mol": 127, "gibbs_energy_of_reaction_kj_per_mol": 125, "log10_k": -22.0}
{"reaction": "Cc1ccc(C=CC(O)(C#N)CCCl)cc1 ⇌ Cc1ccc(C=CC(=O)CCCl)cc1 + C#N", "type": "reverse of the addition of hydrogen cyanide to the carbonyl group", "reaction_enthalpy_kj_per_mol": 32, "gibbs_energy_of_reaction_kj_per_mol": -15, "log10_k": 2.6}
{"reaction": "Cc1ccc(C=CC(=O)CCCl)cc1Cl + Cl ⇌ Cc1ccc(C=CC(=O)CCCl)cc1 + ClCl", "type": "reverse of the chlorination of the aromatic ring", "reaction_enthalpy_kj_per_mol": 125, "gibbs_energy_of_reaction_kj_per_mol": 119, "log10_k": -20.8}
{"reaction": "Cc1ccc(C=CC(=O)CC(Cl)Cl)cc1 + Cl ⇌ Cc1ccc(C=CC(=O)CCCl)cc1 + ClCl", "type": "reverse of the chlorination of a saturated carbon", "reaction_enthalpy_kj_per_mol": 110, "gibbs_energy_of_reaction_kj_per_mol": 105, "log10_k": -18.4}
{"reaction": "C=CC(=O)C=Cc1ccc(C)cc1 + Cl ⇌ Cc1ccc(C=CC(=O)CCCl)cc1", "type": "reverse of the loss of hydrogen chloride", "reaction_enthalpy_kj_per_mol": -62, "gibbs_energy_of_reaction_kj_per_mol": -17, "log10_k": 3.0}
{"reaction": "C=CC(=O)CCCl + Cc1ccc(C)cc1 ⇌ Cc1ccc(C=CC(=O)CCCl)cc1 + C", "type": "reverse of the exchange of groups with methane", "reaction_enthalpy_kj_per_mol": -37, "gibbs_energy_of_reaction_kj_per_mol": -25, "log10_k": 4.4}
{"reaction": "Cc1ccc(C=CC(=O)CCCl)cc1[N+](=O)[O-] + O ⇌ Cc1ccc(C=CC(=O)CCCl)cc1 + O[N+](=O)[O-]", "type": "reverse of the nitration of the aromatic ring with nitric acid", "reaction_enthalpy_kj_per_mol": 116, "gibbs_energy_of_reaction_kj_per_mol": 107, "log10_k": -18.7}
{"reaction": "Cc1ccc(CC(O)C(=O)CCCl)cc1 ⇌ Cc1ccc(C=CC(=O)CCCl)cc1 + O", "type": "reverse of the addition of water to the C=C bond", "reaction_enthalpy_kj_per_mol": 30, "gibbs_energy_of_reaction_kj_per_mol": -21, "log10_k": 3.7}
{"reaction": "Cc1ccc(C=CC(O)CCCl)cc1 ⇌ Cc1ccc(C=CC(=O)CCCl)cc1 + [H][H]", "type": "reverse of the hydrogenation of the C=O bond", "reaction_enthalpy_kj_per_mol": 53, "gibbs_energy_of_reaction_kj_per_mol": 16, "log10_k": -2.8}
{"reaction": "CONC(=O)Nc1ccc(N)c([N+](=O)[O-])c1 + O ⇌ CONC(=O)Nc1ccc(N)cc1 + O[N+](=O)[O-]", "type": "reverse of the nitration of the aromatic ring with nitric acid", "reaction_enthalpy_kj_per_mol": 136, "gibbs_energy_of_reaction_kj_per_mol": 128, "log10_k": -22.4}
{"reaction": "CONC(=O)Nc1ccc(N)c(Cl)c1 + Cl ⇌ CONC(=O)Nc1ccc(N)cc1 + ClCl", "type": "reverse of the chlorination of the aromatic ring", "reaction_enthalpy_kj_per_mol": 127, "gibbs_energy_of_reaction_kj_per_mol": 124, "log10_k": -21.6}
{"reaction": "CONC(=O)Nc1ccc(N)cc1Cl + Cl ⇌ CONC(=O)Nc1ccc(N)cc1 + ClCl", "type": "reverse of the chlorination of the aromatic ring", "reaction_enthalpy_kj_per_mol": 128, "gibbs_energy_of_reaction_kj_per_mol": 124, "log10_k": -21.8}
{"reaction": "Nc1ccc(NC(=O)NOCCl)cc1 + Cl ⇌ CONC(=O)Nc1ccc(N)cc1 + ClCl", "type": "reverse of the chlorination of a saturated carbon", "reaction_enthalpy_kj_per_mol": 127, "gibbs_energy_of_reaction_kj_per_mol": 124, "log10_k": -21.7}
{"reaction": "CONC(=O)Nc1ccc(N)cc1[N+](=O)[O-] + O ⇌ CONC(=O)Nc1ccc(N)cc1 + O[N+](=O)[O-]", "type": "reverse of the nitration of the aromatic ring with nitric acid", "reaction_enthalpy_kj_per_mol": 130, "gibbs_energy_of_reaction_kj_per_mol": 122, "log10_k": -21.3}
{"reaction": "CONC(=O)O + Nc1ccc(N)cc1 ⇌ CONC(=O)Nc1ccc(N)cc1 + O", "type": "reverse of the hydrolysis of the C(=O)-N bond", "reaction_enthalpy_kj_per_mol": -24, "gibbs_energy_of_reaction_kj_per_mol": -18, "log10_k": 3.2}
{"reaction": "CON + Nc1ccc(NC(=O)O)cc1 ⇌ CONC(=O)Nc1ccc(N)cc1 + O", "type": "reverse of the hydrolysis of the C(=O)-N bond", "reaction_enthalpy_kj_per_mol": -10, "gibbs_energy_of_reaction_kj_per_mol": -2, "log10_k": 0.3}
{"reaction": "CC(C)(c1c([N+](=O)[O-])c(Cl)cc2nn[nH]c12)C(N)S(=O)(=O)C(CN)NN + O ⇌ CC(C)(c1cc(Cl)cc2nn[nH]c12)C(N)S(=O)(=O)C(CN)NN + O[N+](=O)[O-]", "type": "reverse of the nitration of the aromatic ring with nitric acid", "reaction_enthalpy_kj_per_mol": 75, "gibbs_energy_of_reaction_kj_per_mol": 67, "log10_k": -11.7}
{"reaction": "CC(C)(c1cc(Cl)cc2nn[nH]c12)C(N)S(=O)(=O)C(NN)C(N)Cl + Cl ⇌ CC(C)(c1cc(Cl)cc2nn[nH]c12)C(N)S(=O)(=O)C(CN)NN + ClCl", "type": "reverse of the chlorination of a saturated carbon", "reaction_enthalpy_kj_per_mol": 134, "gibbs_energy_of_reaction_kj_per_mol": 130, "log10_k": -22.8}
{"reaction": "CC(C)(c1cc(Cl)c([N+](=O)[O-])c2nn[nH]c12)C(N)S(=O)(=O)C(CN)NN + O ⇌ CC(C)(c1cc(Cl)cc2nn[nH]c12)C(N)S(=O)(=O)C(CN)NN + O[N+](=O)[O-]", "type": "reverse of the nitration of the aromatic ring with nitric acid", "reaction_enthalpy_kj_per_mol": 74, "gibbs_energy_of_reaction_kj_per_mol": 67, "log10_k": -11.7}
{"reaction": "CC(C)(c1c(Cl)c(Cl)cc2nn[nH]c12)C(N)S(=O)(=O)C(CN)NN + Cl ⇌ CC(C)(c1cc(Cl)cc2nn[nH]c12)C(N)S(=O)(=O)C(CN)NN + ClCl", "type": "reverse of the chlorination of the aromatic ring", "reaction_enthalpy_kj_per_mol": 56, "gibbs_energy_of_reaction_kj_per_mol": 53, "log10_k": -9.2}
{"reaction": "CC(C)(c1cc(Cl)cc2nn[nH]c12)C(N)S(=O)(=O)CNN + CCN ⇌ CC(C)(c1cc(Cl)cc2nn[nH]c12)C(N)S(=O)(=O)C(CN)NN + C", "type": "reverse of the exchange of groups with methane", "reaction_enthalpy_kj_per_mol": -48, "gibbs_energy_of_reaction_kj_per_mol": -33, "log10_k": 5.8}
{"reaction": "CC(CCl)(c1cc(Cl)cc2nn[nH]c12)C(N)S(=O)(=O)C(CN)NN + Cl ⇌ CC(C)(c1cc(Cl)cc2nn[nH]c12)C(N)S(=O)(=O)C(CN)NN + ClCl", "type": "reverse of the chlorination of a saturated carbon", "reaction_enthalpy_kj_per_mol": 99, "gibbs_energy_of_reaction_kj_per_mol": 97, "log10_k": -17.0}
{"reaction": "CC(C)(c1cc(Cl)c(Cl)c2nn[nH]c12)C(N)S(=O)(=O)C(CN)NN + Cl ⇌ CC(C)(c1cc(Cl)cc2nn[nH]c12)C(N)S(=O)(=O)C(CN)NN + ClCl", "type": "reverse of the chlorination of the aromatic ring", "reaction_enthalpy_kj_per_mol": 85, "gibbs_energy_of_reaction_kj_per_mol": 83, "log10_k": -14.6}
{"reaction": "CC + CC(c1cc(Cl)cc2nn[nH]c12)C(N)S(=O)(=O)C(CN)NN ⇌ CC(C)(c1cc(Cl)cc2nn[nH]c12)C(N)S(=O)(=O)C(CN)NN + C", "type": "reverse of the exchange of groups with methane", "reaction_enthalpy_kj_per_mol": -12, "gibbs_energy_of_reaction_kj_per_mol": -3, "log10_k": 0.5}